Tautomers (calculated, isolated molecules, 298.15 K, ±1.5 kJ/mol)

| tautomer A | tautomer B | ΔH (A to B) (kJ/mol) | ΔG (A to B) (kJ/mol) |
| --- | --- | --- | --- |
| C#Cc1ccnc(C(N)=O)c1 | C#Cc1ccnc(C(=N)O)c1 | 49 | 51 |
| COCC(=O)C=CO | COC=C(O)CC=O | 46 | 41 |
| COCC(=O)C=CO | COC=C(O)C=CO | 66 | 64 |
| COCC(=O)C=CO | COCC(O)=CC=O | 2 | 3 |
| COCC(=O)C=CO | COCC(=O)CC=O | 16 | 12 |
| CCC(=O)NCC#N | CC=C(O)NCC#N | 100 | 99 |
| CCC(=O)NCC#N | CCC(O)=NCC#N | 52 | 53 |